Calculated geometry (gas phase, Å, at the energy minimum):

CC(=O)[C@@H](CC1CC1)N=O, C7H11NO2:

Rotational constants (GHz): 2.017, 0.844, 0.692

21
CC(=O)[C@@H](CC1CC1)N=O C7H11NO2
O -0.0041 2.5561 -0.8653
H 2.5530 -0.5569 0.7716
C -2.9729 0.8026 0.8807
H 0.4356 1.2064 0.9883
H -3.1364 0.2099 -0.0192
C 2.5520 -0.4911 -0.3072
H 3.3319 0.1245 -0.7267
H -3.6921 0.5396 1.6494
N -0.7849 1.6518 -0.6816
H -3.0945 1.8460 0.5896
C -0.4079 0.7735 0.4491
O -1.3536 0.2302 2.5357
H 1.8345 -2.5839 -0.5064
H -0.8650 -0.9776 -0.7278
H 1.1336 0.0827 -1.8923
C 1.2168 -0.5124 -0.9930
H 0.1402 -1.2682 0.6911
C -1.5822 0.5834 1.4020
H 2.6031 -1.9172 -2.0156
C 2.1173 -1.7102 -1.0749
C -0.0245 -0.5891 -0.1476

OC[P@@H]CC(F)F, C3H7F2OP:

Rotational constants (GHz): 3.298, 1.386, 1.131

14
OC[P@@H]CC(F)F C3H7F2OP
H 0.6790 1.0649 0.8341
C 1.6702 -0.3361 -0.4047
H -1.5153 -0.5724 -1.3652
H 1.4458 -0.2786 1.6908
H -2.7765 -0.3256 -0.1662
C -1.7347 -0.1089 -0.4022
C 0.8586 -0.0096 0.8127
P -0.7231 -0.9750 0.8920
H -0.8142 1.4883 -0.9795
F 1.0177 0.1083 -1.5271
F 2.8611 0.3144 -0.3747
O -1.6015 1.2973 -0.4655
H -1.2353 -0.2694 2.0002
H 1.8682 -1.3977 -0.5446

CN[C@@H]1S[C@@H](Oc2cnon2)[C@@H](C)[C@]1(C)OC, C10H17N3O3S:

Rotational constants (GHz): 0.889, 0.248, 0.220

34
CN[C@@H]1S[C@@H](Oc2cnon2)[C@@H](C)[C@]1(C)OC C10H17N3O3S
H -0.5711 -1.9448 -1.5597
H -2.3853 -3.5314 -1.1683
C -2.6679 -2.9430 -0.2948
N 4.3644 1.4216 3.1617
H -3.7475 -3.0043 -0.1819
H 1.5728 -0.2451 -1.2900
H 0.5450 -0.1869 -2.7187
S 0.1913 -1.9552 0.7023
C -0.5096 0.1390 -0.8612
C -0.8851 -1.3590 -0.6948
N 2.1250 1.0710 3.1473
C 0.5850 -0.3107 1.3195
C -1.9891 0.6164 -2.6890
O 3.1929 1.6055 3.8399
H -2.1833 -0.4479 -2.8255
O 1.9988 -0.0718 1.0956
C 2.6484 0.5630 2.0676
C 0.2075 2.1160 0.6170
H -1.2454 0.9563 -3.4116
H 0.2167 2.4793 1.6429
N -2.2882 -1.5582 -0.5149
H 0.9809 1.3117 -1.8909
H -2.1936 -3.3884 0.5863
C 0.7259 0.2638 -1.7443
H 4.7946 0.5042 1.3472
H -2.9129 1.1635 -2.8519
O -1.5937 0.9003 -1.3597
H -0.4544 2.7463 0.0272
H -2.6475 -0.9584 0.2150
H 0.4143 -0.2653 2.3916
C 4.0546 0.7857 2.0739
H -1.2710 0.6417 1.0423
C -0.2888 0.6798 0.5611
H 1.2165 2.2054 0.2186

CN[C@@H]1S[C@@H](Oc2cnon2)[C@H](C)[C@]1(C)OC, C10H17N3O3S:

Rotational constants (GHz): 0.796, 0.255, 0.220

34
CN[C@@H]1S[C@@H](Oc2cnon2)[C@H](C)[C@]1(C)OC C10H17N3O3S
H -0.6578 1.3382 1.1879
H -1.2604 1.3326 -3.7285
H -2.1400 -2.4108 -1.4593
O 1.7343 1.3145 1.4990
C 3.8898 2.2909 2.0937
H -0.9238 -0.1816 -4.5657
C -1.1498 -0.3359 -0.0217
H 3.6187 3.0989 2.7481
H -2.4519 -2.8268 0.2405
N 5.1264 2.0328 1.7951
C 3.0617 1.3514 1.4199
C -0.6684 0.3964 -1.2880
O 5.0956 0.9585 0.9506
H -2.8645 0.8931 0.3275
S 1.1611 0.6484 -1.0606
C -1.6744 -2.6707 -0.5091
H -0.4751 -1.1919 -2.4708
N 3.8018 0.5402 0.7210
C 1.0982 0.2905 0.7171
H -0.3533 -1.4450 2.4127
H -3.0155 -0.7273 1.0072
H 0.3920 0.6962 -3.7649
C -0.6664 0.4202 -3.6976
H -1.6043 -0.2625 2.8178
H -1.1126 -3.5937 -0.6252
H -1.1414 1.3781 -1.3396
O -0.7312 -1.6989 -0.0901
C -2.6488 -0.1604 0.1535
H 1.6005 -0.6546 0.9175
N -0.9905 -0.3195 -2.4843
H 0.0749 0.0677 3.2267
C -0.3636 0.2860 1.1309
H -3.1849 -0.4733 -0.7396
C -0.5762 -0.3816 2.4785

Cc1c(CC[C@@H]2CO[C@H]3CC[C@@H]23)nnc([N+](=O)[O-])c1C(F)(F)F, C14H16F3N3O3:

Rotational constants (GHz): 0.435, 0.191, 0.179

39
Cc1c(CC[C@@H]2CO[C@H]3CC[C@@H]23)nnc([N+](=O)[O-])c1C(F)(F)F C14H16F3N3O3
H -3.2401 0.9269 0.4855
C 1.2744 -1.5777 -0.8902
C 2.3776 -2.5610 -0.4215
C -0.3226 2.4606 0.7811
H 2.9157 -1.7035 1.5658
N 0.9224 2.2516 -1.2693
O 2.7764 3.5360 0.5640
C -1.7178 -0.2541 -1.4581
C -1.1856 1.4646 0.3521
C 2.0899 -2.1933 1.0553
C -2.3727 0.9972 1.1389
C -0.6494 -2.6718 -0.0475
H -2.6183 1.6612 1.9582
H -0.3515 -0.8683 -3.0032
C -0.0201 -2.2367 -1.3728
N 0.1200 1.2676 -1.6659
O -0.3463 -1.6245 0.8728
H 1.7187 -3.0017 1.6825
F -0.5845 2.1600 3.0894
H -1.6789 -1.9725 -2.6956
H 1.0950 -0.1861 0.9228
H -2.2938 -0.7083 -0.6564
C 0.9870 -1.2176 0.5943
H 0.2211 -3.1123 -1.9788
O 1.2803 5.0138 -0.0100
C 0.7064 2.8004 -0.0989
N 1.6715 3.8767 0.1860
H 1.6053 -0.7728 -1.5398
C -0.9364 -1.3344 -2.2111
C -0.4911 3.0983 2.1419
H -0.2175 -3.6160 0.2986
F -1.6029 3.8363 2.1963
H -2.1647 0.0032 1.5367
F 0.5299 3.8815 2.4682
C -0.8869 0.8692 -0.8976
H -2.4411 0.1879 -2.1495
H 2.1868 -3.6016 -0.6832
H 3.3758 -2.2965 -0.7601
H -1.7323 -2.7822 -0.0809

CN(/C=C/[S@@](C)=O)Cc1ccc(N)cc1, C11H16N2OS:

Rotational constants (GHz): 1.028, 0.243, 0.215

31
CN(/C=C/[S@@](C)=O)Cc1ccc(N)cc1 C11H16N2OS
H -4.6042 0.0782 0.3101
C -2.6927 0.6562 -0.4784
H -4.8327 -0.4863 2.6499
H 1.9811 1.0997 -0.3463
C -3.1572 0.3551 1.8720
O 3.8110 0.7216 0.9853
C 5.0106 -1.1009 -0.4772
H -0.9439 1.4815 -2.2486
H 4.8730 -2.1109 -0.8600
H 5.9565 -1.0236 0.0541
H 0.1850 2.1896 -1.0956
C -0.0233 -1.0343 -2.0153
C -0.3987 1.2973 -1.3217
H 0.7509 -1.6366 -2.4881
N -4.0542 0.0957 2.9095
C 1.6363 0.1490 -0.7392
H -3.0404 0.6366 -1.5042
H 2.0693 -1.9663 -0.6420
C -1.8331 0.7056 2.1506
N 0.5495 0.2130 -1.5648
H -0.7982 -0.8255 -2.7499
C 2.3307 -0.9490 -0.3899
H 4.9520 -0.3671 -1.2782
H -0.4651 -1.6088 -1.1935
S 3.7006 -0.7325 0.6993
H 0.0636 1.2886 1.3668
C -0.9581 1.0242 1.1243
C -1.3725 1.0048 -0.2089
C -3.5792 0.3368 0.5428
H -1.4938 0.7347 3.1780
H -3.6227 -0.2265 3.7591